## Electron affinities of radicals, calculated (isolated molecules, 298.15 K, ±0.5 kcal/mol)

radical: anion, electron affinity (kcal/mol)
[O]Cc1ccc(CO)o1: [O-]Cc1ccc(CO)o1, 53.2
Fc1ccc2c(c1)[N]C=C2Cl: Fc1ccc2c(Cl)c[n-]c2c1, 63.5
[CH2]S(=O)(=O)CS(=O)(=O)NCOC: [CH2-]S(=O)(=O)CS(=O)(=O)NCOC, 66.9
[C]#CN(OCSC)c1nnn[nH]1: [C-]#CN(OCSC)c1nnn[nH]1, 79.7
COCNS(=O)(=O)[CH]S(C)(=O)=O: COCNS(=O)(=O)[CH-]S(C)(=O)=O, 81.5
C#CN(OCSC)C1=NN=N[N]1: C#CN(OCSC)c1nnn[n-]1, 89.2
COC[N]S(=O)(=O)CS(C)(=O)=O: COC[N-]S(=O)(=O)CS(C)(=O)=O, 90.0